## Reaction thermochemistry (calculated, isolated molecules, 298.15 K, ±0.6 kcal/mol)

| reaction | type | ΔH (kcal/mol) |
| --- | --- | --- |
| C#CCCOC=C + Br (hydrogen bromide) = C#CCCOCCBr | addition of hydrogen bromide to the C=C bond | -12.3 |
| C#CCCOC=C + Cl (hydrogen chloride) = C#CCCOC(C)Cl | addition of hydrogen chloride to the C=C bond | -17.3 |
| C#CCCOC=CC#N + Br (hydrogen bromide) = C#CCCOCC(Br)C#N | addition of hydrogen bromide to the C=C bond | -4.8 |
| C#CCCOC=CC#N + BrBr (bromine) = C#CCCOC(Br)C(Br)C#N | addition of bromine to the C=C bond | -18.0 |
| C=CC=COCC(F)F + C=CC=C (1,3-butadiene) = C=CC1CC=CCC1OCC(F)F | Diels-Alder reaction with 1,3-butadiene | -34.0 |
| C=CC=COCC(F)F + ClCl (chlorine) = C=CC=COCC(F)(F)Cl + Cl (hydrogen chloride) | chlorination of a saturated carbon | -28.8 |
| C=CCC=COC + BrBr (bromine) = C=CCC(Br)C(Br)OC | addition of bromine to the C=C bond | -29.3 |
| C=CCC=COC + BrBr (bromine) = COC=CCC(Br)CBr | addition of bromine to the C=C bond | -29.5 |
| C=CCC=COCC#N + C=CC=C (1,3-butadiene) = C=CCC1CC=CCC1OCC#N | Diels-Alder reaction with 1,3-butadiene | -39.9 |
| C=CCC=COCC#N + ClCl (chlorine) = C=CC(Cl)C=COCC#N + Cl (hydrogen chloride) | chlorination of a saturated carbon | -29.6 |
| C=CCC=COCF + Br (hydrogen bromide) = C=CCC(Br)COCF | addition of hydrogen bromide to the C=C bond | -16.5 |
| C=CCC=COCF + [H][H] (hydrogen) = CCCC=COCF | hydrogenation of the C=C bond | -30.4 |